## Conformers of CSC/N=C\CC=O (calculated, gas phase, atoms numbered as in the SMILES, hydrogens last, ±0.004 eV)

conformer: shape, energy above the lowest (eV)
1: C1-S2-C3-N4 52°; S2-C3-N4-C5 61°; N4-C5-C6-C7 -92°; C5-C6-C7-O8 -26°, 0.000
2: C1-S2-C3-N4 -62°; S2-C3-N4-C5 -82°; N4-C5-C6-C7 177°; C5-C6-C7-O8 3°, 0.006
3: C1-S2-C3-N4 63°; S2-C3-N4-C5 77°; N4-C5-C6-C7 -108°; C5-C6-C7-O8 -101°, 0.010
4: C1-S2-C3-N4 -62°; S2-C3-N4-C5 -83°; N4-C5-C6-C7 -100°; C5-C6-C7-O8 -108°, 0.051